# Computed tautomers (gas phase, 298.15 K, ±0.013 to 0.04 eV)

{"tautomer_a": "COc1ccc(C(C)OC(C)=O)cc1", "tautomer_b": "C=C(O)OC(C)c1ccc(OC)cc1", "delta_h_a_to_b_ev": 1.120, "delta_g_a_to_b_ev": 1.147, "b_at_equilibrium": "<1"}
{"tautomer_a": "C=CCC(=O)OCOC", "tautomer_b": "C=CC=C(O)OCOC", "delta_h_a_to_b_ev": 0.816, "delta_g_a_to_b_ev": 0.841, "b_at_equilibrium": "<1"}
{"tautomer_a": "CC(=O)Nc1cccc(CCCN)c1", "tautomer_b": "CC(O)=Nc1cccc(CCCN)c1", "delta_h_a_to_b_ev": 0.456, "delta_g_a_to_b_ev": 0.459, "b_at_equilibrium": "<1"}
{"tautomer_a": "CC(=O)Nc1cccc(CCCN)c1", "tautomer_b": "C=C(O)Nc1cccc(CCCN)c1", "delta_h_a_to_b_ev": 1.095, "delta_g_a_to_b_ev": 1.112, "b_at_equilibrium": "<1"}
{"tautomer_a": "CNc1ccc(NC)c(C(N=Cc2ncncc2C=O)=NO)c1", "tautomer_b": "CN=C1CC=C(NC)C=C1C(N=O)=NC=C1N=CNC=C1C=O", "delta_h_a_to_b_ev": 2.273, "delta_g_a_to_b_ev": 2.251, "b_at_equilibrium": "<1"}
{"tautomer_a": "CNc1ccc(NC)c(C(N=Cc2ncncc2C=O)=NO)c1", "tautomer_b": "CNc1ccc(NC)c(C(N=O)=NC=C2NC=NC=C2C=O)c1", "delta_h_a_to_b_ev": 1.044, "delta_g_a_to_b_ev": 1.070, "b_at_equilibrium": "<1"}
{"tautomer_a": "CNc1ccc(NC)c(C(N=Cc2ncncc2C=O)=NO)c1", "tautomer_b": "CN=C1CCC(NC)=CC1=C(N=O)N=Cc1ncncc1C=O", "delta_h_a_to_b_ev": 1.783, "delta_g_a_to_b_ev": 1.742, "b_at_equilibrium": "<1"}
{"tautomer_a": "CNc1ccc(NC)c(C(N=Cc2ncncc2C=O)=NO)c1", "tautomer_b": "CN=C1C=CC(=NC)C(C(=NO)NC=C2NC=NC=C2C=O)=C1", "delta_h_a_to_b_ev": 1.114, "delta_g_a_to_b_ev": 1.110, "b_at_equilibrium": "<1"}
{"tautomer_a": "CC(=O)c1cccc(C(=O)OCS(C)(=O)=O)c1", "tautomer_b": "C=C(O)c1cccc(C(=O)OCS(C)(=O)=O)c1", "delta_h_a_to_b_ev": 0.518, "delta_g_a_to_b_ev": 0.534, "b_at_equilibrium": "<1"}
{"tautomer_a": "CC(=O)C=CP", "tautomer_b": "C=C(O)C=CP", "delta_h_a_to_b_ev": 0.454, "delta_g_a_to_b_ev": 0.463, "b_at_equilibrium": "<1"}
{"tautomer_a": "CC(C)CN(C)C(=O)CF", "tautomer_b": "CC(C)CN(C)C(O)=CF", "delta_h_a_to_b_ev": 1.035, "delta_g_a_to_b_ev": 1.057, "b_at_equilibrium": "<1"}
{"tautomer_a": "NC1CCC(=O)C(CO)C1", "tautomer_b": "NC1CCC(O)=C(CO)C1", "delta_h_a_to_b_ev": 0.403, "delta_g_a_to_b_ev": 0.393, "b_at_equilibrium": "<1"}
{"tautomer_a": "NC1CCC(=O)C(CO)C1", "tautomer_b": "NC1CC=C(O)C(CO)C1", "delta_h_a_to_b_ev": 0.468, "delta_g_a_to_b_ev": 0.467, "b_at_equilibrium": "<1"}
{"tautomer_a": "N=C(CCO)CC(F)F", "tautomer_b": "NC(=CC(F)F)CCO", "delta_h_a_to_b_ev": 0.103, "delta_g_a_to_b_ev": 0.104, "b_at_equilibrium": 2}
{"tautomer_a": "N=C(CCO)CC(F)F", "tautomer_b": "NC(=CCO)CC(F)F", "delta_h_a_to_b_ev": 0.119, "delta_g_a_to_b_ev": 0.100, "b_at_equilibrium": 2}
{"tautomer_a": "C=CCC(=NO)OC(F)(F)F", "tautomer_b": "C=CCC(N=O)OC(F)(F)F", "delta_h_a_to_b_ev": 0.672, "delta_g_a_to_b_ev": 0.664, "b_at_equilibrium": "<1"}
{"tautomer_a": "CC(=O)C(F)Cl", "tautomer_b": "C=C(O)C(F)Cl", "delta_h_a_to_b_ev": 0.452, "delta_g_a_to_b_ev": 0.470, "b_at_equilibrium": "<1"}
{"tautomer_a": "CC(=O)C(F)Cl", "tautomer_b": "CC(O)=C(F)Cl", "delta_h_a_to_b_ev": 0.487, "delta_g_a_to_b_ev": 0.509, "b_at_equilibrium": "<1"}